Conformers (computed, gas phase, atoms numbered as in the SMILES, hydrogens last, machine-learned potential, ±0.4 kJ/mol)

C[Si@](CS)(C[N+](=O)[O-])[C@@]1(Cl)SCC[C@@H]1Cl:

conformer: shape | ΔE (kJ/mol)
1: C1-Si2-C3-S4 -56°; Si2-C3-S4-H21 -76°; C1-Si2-C5-N6 169°; Si2-C5-N6-O7 -82°; C1-Si2-C9-Cl10 -70° | 0.0
2: C1-Si2-C3-S4 -61°; Si2-C3-S4-H21 63°; C1-Si2-C5-N6 -65°; Si2-C5-N6-O7 -100°; C1-Si2-C9-Cl10 -76° | 1.8
3: C1-Si2-C3-S4 61°; Si2-C3-S4-H21 -49°; C1-Si2-C5-N6 69°; Si2-C5-N6-O7 -84°; C1-Si2-C9-Cl10 56° | 6.4
4: C1-Si2-C3-S4 35°; Si2-C3-S4-H21 58°; C1-Si2-C5-N6 -65°; Si2-C5-N6-O7 79°; C1-Si2-C9-Cl10 -77° | 8.2
5: C1-Si2-C3-S4 -43°; Si2-C3-S4-H21 -73°; C1-Si2-C5-N6 71°; Si2-C5-N6-O7 -85°; C1-Si2-C9-Cl10 169° | 8.4

Cc1[nH]c(CSc2cc(F)cnc2C(C)C)nc1O:

1: N3-C4-C5-S6 -61°; C4-C5-S6-C7 -48°; C5-S6-C7-C8 107°; N12-C13-C14-C15 -63°; N17-C18-O19-H35 -2° | 0.0
2: N3-C4-C5-S6 -80°; C4-C5-S6-C7 -64°; C5-S6-C7-C8 -84°; N12-C13-C14-C15 30°; N17-C18-O19-H35 -1° | 1.4
3: N3-C4-C5-S6 -63°; C4-C5-S6-C7 -59°; C5-S6-C7-C8 -73°; N12-C13-C14-C15 -75°; N17-C18-O19-H35 -2° | 1.5
4: N3-C4-C5-S6 -94°; C4-C5-S6-C7 48°; C5-S6-C7-C8 -100°; N12-C13-C14-C15 -63°; N17-C18-O19-H35 -1° | 2.1
5: N3-C4-C5-S6 -89°; C4-C5-S6-C7 54°; C5-S6-C7-C8 -105°; N12-C13-C14-C15 -63°; N17-C18-O19-H35 -1° | 2.4

Cc1[nH]c(S)c([N+](=O)[O-])c1Oc1ccccc1CN:

1: N3-C4-S5-H24 179°; C4-C6-N7-O8 -2°; C6-C10-O11-C12 -79°; C10-O11-C12-C13 -14°; C16-C17-C18-N19 106° | 0.0
2: N3-C4-S5-H24 -178°; C4-C6-N7-O8 -4°; C6-C10-O11-C12 -72°; C10-O11-C12-C13 -28°; C16-C17-C18-N19 -111° | 3.4
3: N3-C4-S5-H24 180°; C4-C6-N7-O8 -3°; C6-C10-O11-C12 -73°; C10-O11-C12-C13 -29°; C16-C17-C18-N19 9° | 5.8
4: N3-C4-S5-H24 -179°; C4-C6-N7-O8 1°; C6-C10-O11-C12 78°; C10-O11-C12-C13 16°; C16-C17-C18-N19 -91° | 6.3

Cc1[nH]c2cncnc2c1OC(=O)c1cccc2ccccc12:

1: C9-C10-O11-C12 117°; C10-O11-C12-O13 11°; O11-C12-C14-C15 28° | 0.0
2: C9-C10-O11-C12 -115°; C10-O11-C12-O13 -11°; O11-C12-C14-C15 142° | 1.3
3: C9-C10-O11-C12 -112°; C10-O11-C12-O13 -3°; O11-C12-C14-C15 23° | 2.3
4: C9-C10-O11-C12 -76°; C10-O11-C12-O13 -5°; O11-C12-C14-C15 17° | 2.9

Cc1[nH]cc(NO)c1S(=O)(=O)c1nc(SCB(O)O)n[nH]1:

1: C4-C5-N6-O7 -10°; C5-N6-O7-H28 111°; C5-C8-S9-O10 175°; C8-S9-C12-N13 47°; N13-C14-S15-C16 -109°; hydrogen bond O7-H···O18 1.95 Å | 0.0
2: C4-C5-N6-O7 -10°; C5-N6-O7-H28 111°; C5-C8-S9-O10 175°; C8-S9-C12-N13 48°; N13-C14-S15-C16 -110°; hydrogen bond O7-H···O18 1.96 Å | 0.2
3: C4-C5-N6-O7 2°; C5-N6-O7-H28 -107°; C5-C8-S9-O10 -176°; C8-S9-C12-N13 -46°; N13-C14-S15-C16 71°; hydrogen bond O7-H···O19 2.30 Å | 20.7
4: C4-C5-N6-O7 -21°; C5-N6-O7-H28 124°; C5-C8-S9-O10 -159°; C8-S9-C12-N13 69°; N13-C14-S15-C16 4°; hydrogen bond N6-H···O11 2.27 Å | 21.7
5: C4-C5-N6-O7 26°; C5-N6-O7-H28 53°; C5-C8-S9-O10 32°; C8-S9-C12-N13 -54°; N13-C14-S15-C16 68°; hydrogen bond N6-H···O10 2.26 Å | 28.5

Cc1[nH]ccc1/C=C(/[Si@](C)(CN(C)C)CP(C)C)S(C)(=O)=O:

1: C5-C6-C7-C8 -20°; C7-C8-Si9-C10 -8°; C8-Si9-C11-N12 74°; Si9-C11-N12-C13 164°; C8-Si9-C15-P16 -170° | 0.0
2: C5-C6-C7-C8 -26°; C7-C8-Si9-C10 -5°; C8-Si9-C11-N12 169°; Si9-C11-N12-C13 -93°; C8-Si9-C15-P16 -70° | 0.0
3: C5-C6-C7-C8 -15°; C7-C8-Si9-C10 109°; C8-Si9-C11-N12 -166°; Si9-C11-N12-C13 169°; C8-Si9-C15-P16 47° | 8.6
4: C5-C6-C7-C8 -28°; C7-C8-Si9-C10 -8°; C8-Si9-C11-N12 81°; Si9-C11-N12-C13 167°; C8-Si9-C15-P16 -55° | 9.3
5: C5-C6-C7-C8 -118°; C7-C8-Si9-C10 -107°; C8-Si9-C11-N12 177°; Si9-C11-N12-C13 -91°; C8-Si9-C15-P16 -75° | 10.2